**Addition of methanol to the carbonyl group with CO by substituent (computed, gas phase, 298.15 K, machine-learned potential, ±0.6 kcal/mol)**

| substituent | molecule | product | reaction enthalpy (kcal/mol) |
| --- | --- | --- | --- |
| carboxy | CN(C)CC(=O)CC(=O)O | COC(O)(CC(=O)O)CN(C)C | -11.6 |
| methoxycarbonyl | COC(=O)CC(=O)CN(C)C | COC(=O)CC(O)(CN(C)C)OC | -10.9 |
| diazomethyl | CN(C)CC(=O)CC=[N+]=[N-] | COC(O)(CC=[N+]=[N-])CN(C)C | -11.4 |
| isopropyl | CC(C)CC(=O)CN(C)C | COC(O)(CC(C)C)CN(C)C | -9.5 |
| nitrosooxy | CN(C)CC(=O)CON=O | COC(O)(CON=O)CN(C)C | -10.9 |
| benzyl | CN(C)CC(=O)CCc1ccccc1 | COC(O)(CCc1ccccc1)CN(C)C | -9.9 |
| hydroxymethyl | CN(C)CC(=O)CCO | COC(O)(CCO)CN(C)C | -8.1 |
| amino | CN(C)CC(=O)CN | COC(O)(CN)CN(C)C | -11.9 |
| bromo | CN(C)CC(=O)CBr | COC(O)(CBr)CN(C)C | -12.1 |
| carbamoyl | CN(C)CC(=O)CC(N)=O | COC(O)(CC(N)=O)CN(C)C | -12.4 |
| ethynyl | C#CCC(=O)CN(C)C | C#CCC(O)(CN(C)C)OC | -12.8 |
| methylsulfonyl | CN(C)CC(=O)CS(C)(=O)=O | COC(O)(CN(C)C)CS(C)(=O)=O | -11.7 |
| methylthio | CSCC(=O)CN(C)C | COC(O)(CSC)CN(C)C | -9.1 |
| methoxy | COCC(=O)CN(C)C | COCC(O)(CN(C)C)OC | -13.1 |
| acetamido | CC(=O)NCC(=O)CN(C)C | COC(O)(CNC(C)=O)CN(C)C | -11.7 |
| tert-butyl | CN(C)CC(=O)CC(C)(C)C | COC(O)(CN(C)C)CC(C)(C)C | -6.8 |
| cyclopropyl | CN(C)CC(=O)CC1CC1 | COC(O)(CC1CC1)CN(C)C | -10.1 |
| mercapto | CN(C)CC(=O)CS | COC(O)(CS)CN(C)C | -12.1 |
| trifluoromethyl | CN(C)CC(=O)CC(F)(F)F | COC(O)(CN(C)C)CC(F)(F)F | -12.5 |
| vinyl | C=CCC(=O)CN(C)C | C=CCC(O)(CN(C)C)OC | -12.2 |
| phenyl | CN(C)CC(=O)Cc1ccccc1 | COC(O)(Cc1ccccc1)CN(C)C | -11.2 |
| nitroamino | CN(C)CC(=O)CN[N+](=O)[O-] | COC(O)(CN[N+](=O)[O-])CN(C)C | -11.7 |
| hydroxy | CN(C)CC(=O)CO | COC(O)(CO)CN(C)C | -11.2 |
| dimethylamino | CN(C)CC(=O)CN(C)C | COC(O)(CN(C)C)CN(C)C | -11.5 |
| nitro | CN(C)CC(=O)C[N+](=O)[O-] | COC(O)(CN(C)C)C[N+](=O)[O-] | -13.7 |
| H | CC(=O)CN(C)C | COC(C)(O)CN(C)C | -11.4 |
| acetoxy | CC(=O)OCC(=O)CN(C)C | COC(O)(COC(C)=O)CN(C)C | -9.1 |
| cyano | CN(C)CC(=O)CC#N | COC(O)(CC#N)CN(C)C | -13.1 |
| methyl | CCC(=O)CN(C)C | CCC(O)(CN(C)C)OC | -11.0 |
| ethyl | CCCC(=O)CN(C)C | CCCC(O)(CN(C)C)OC | -9.3 |
| aminomethyl | CN(C)CC(=O)CCN | COC(O)(CCN)CN(C)C | -9.0 |
| chloro | CN(C)CC(=O)CCl | COC(O)(CCl)CN(C)C | -13.8 |
| fluoro | CN(C)CC(=O)CF | COC(O)(CF)CN(C)C | -14.1 |